Isomers (computed, isolated molecules, 298.15 K)

C7H7F3N4O (±3 kJ/mol):

isomer	relative enthalpy (kJ/mol)
C=C(OC(F)(F)F)c1ncncc1NN	66.4
O=C[C@H]1Cc2n[nH]nc2CN1C(F)(F)F	5.9
C=C(CC(=O)Nc1cnn[nH]1)C(F)(F)F	0.0

C13H18F2N4O3S2 (±1.4 kJ/mol):

isomer	relative enthalpy (kJ/mol)
NS(=O)(=O)c1cnsc1C(=O)N[C@H]1C[C@@H]2CCC[C@@]2(C(F)F)CN1	13.8
NS(=O)(=O)c1cnsc1C(=O)N[C@H]1C[C@H]2CCC[C@]2(C(F)F)CN1	11.8
NS(=O)(=O)c1cnsc1C(=O)N[C@H]1C[C@H]2CCC[C@@]2(C(F)F)CN1	4.9
NS(=O)(=O)c1cnsc1C(=O)N[C@H]1C[C@@H]2CCC[C@]2(C(F)F)CN1	0.0

C10H13NS (±2 kJ/mol):

isomer	relative enthalpy (kJ/mol)
C=C(C)C/C(=N\C)c1cccs1	87.8
CC(C)C[C@H](C#N)c1cccs1	11.6
CC(C)[C@H](C#N)Cc1cccs1	0.0

C8H12O2S (±0.9 kJ/mol):

isomer	relative enthalpy (kJ/mol)
C=C[C@H](S/C=C/CC)C(=O)O	0.1
C=C[C@H](S/C=C\CC)C(=O)O	0.0

C8H12O3 (±0.9 kJ/mol):

isomer	relative enthalpy (kJ/mol)
C=CCC(=O)/C=C/[C@H](O)CO	2.9
C=CCC(=O)/C=C\[C@H](O)CO	0.0

C5H9BN4O3S (±1 kJ/mol):

isomer	relative enthalpy (kJ/mol)
NCc1nc(NB(O)O)c(/C=N\O)s1	16.6
NCc1nc(NB(O)O)c(/C=N/O)s1	0.0